# Geometry of COCCO[SiH2]N(C)C, C5H15NO2Si (calculated, gas phase, Å, at the energy minimum)

Rotational constants (GHz): 1.678, 1.021, 0.725

24
COCCO[SiH2]N(C)C
H 1.323 1.876 2.974
H 1.392 -1.768 -2.580
C 1.477 1.069 2.253
H -2.926 -1.929 -0.864
H -0.901 -2.322 -2.153
H 0.433 -0.291 -2.763
H 0.693 1.879 -1.481
C -0.380 -1.711 -1.404
H -1.157 1.724 0.282
H -1.123 0.629 1.666
O -1.244 -0.721 -0.893
H -2.957 -0.470 0.149
H -0.037 -2.369 -0.597
O 1.638 -0.416 -1.089
C -2.335 -1.286 -0.205
H -1.996 -1.879 0.650
C 0.799 -1.027 -2.042
C -0.662 1.520 1.228
H 2.545 0.989 2.057
H 2.874 1.557 -0.341
N 0.760 1.341 1.024
H -0.842 2.359 1.907
Si 1.480 1.110 -0.496
H 1.145 0.135 2.719